Tautomers (calculated, gas phase, 298.15 K, from a machine-learned potential, ±0.4 kcal/mol)

tautomer A: tautomer B, ΔH (A to B) (kcal/mol), ΔG (A to B) (kcal/mol)
C#CC(=N)C(O)OCF: C#CC(N)C(=O)OCF, -12.9, -13.4
C#CC(N)=C(O)OCF: C#CC(N)C(=O)OCF, -16.1, -16.3
NCC1=C(O)CCC1: NCC1CCCC1=O, -7.6, -8.0
NCC1CCC=C1O: NCC1CCCC1=O, -8.5, -9.2